# Calculated proton affinities (isolated molecules, 298.15 K, ±0.02 eV)

## CC(=O)NCC(=O)CCl

{"ion_formed": "CC(=[OH+])NCC(=O)CCl", "atom": "O", "proton_affinity_ev": 9.238}

## acetic acid (CC(=O)O)

{"ion_formed": "CC(O)=[OH+]", "atom": "O", "proton_affinity_ev": 8.152}

## CC(=O)OC(=O)CBr

{"ion_formed": "CC(=[OH+])OC(=O)CBr", "atom": "O", "proton_affinity_ev": 8.413}
{"ion_formed": "CC(=O)OC(=[OH+])CBr", "atom": "O", "proton_affinity_ev": 8.409}

## CC(=O)OC(=O)CC#N

{"ion_formed": "CC(=[OH+])OC(=O)CC#N", "atom": "O", "proton_affinity_ev": 8.121}
{"ion_formed": "CC(=O)OC(=[OH+])CC#N", "atom": "O", "proton_affinity_ev": 8.092}
{"ion_formed": "CC(=O)OC(=O)CC#[NH+]", "atom": "N", "proton_affinity_ev": 8.053}

## CC(=O)OC(=O)CC(=O)O

{"ion_formed": "CC(=O)OC(=[OH+])CC(=O)O", "atom": "O", "proton_affinity_ev": 8.758}
{"ion_formed": "CC(=[OH+])OC(=O)CC(=O)O", "atom": "O", "proton_affinity_ev": 8.543}

## CC(=O)OC(=O)CC(C)C

{"ion_formed": "CC(=O)OC(=[OH+])CC(C)C", "atom": "O", "proton_affinity_ev": 8.787}
{"ion_formed": "CC(=[OH+])OC(=O)CC(C)C", "atom": "O", "proton_affinity_ev": 8.753}

## CC(=O)OC(=O)CC(N)=O

{"ion_formed": "CC(=O)OC(=O)CC(N)=[OH+]", "atom": "O", "proton_affinity_ev": 9.199}